## Reaction energies (computed, isolated molecules, 298.15 K, from a machine-learned potential, ±3 kJ/mol)

| reaction | reaction enthalpy (kJ/mol) | ΔG (kJ/mol) |
| --- | --- | --- |
| CN(C)C(=O)CCC(=O)CC#N + C ⇌ CCCC(=O)N(C)C + N#CCC=O | 63 | 50 |
| CN(C)C(=O)CCC(=O)CC#N + NO ⇌ CN(C)C(=O)CCC(CC#N)=NO + O | -44 | -33 |
| CN(C)C(=O)CCC(=O)CO + ClCl ⇌ CN(C)C(=O)CC(Cl)C(=O)CO + Cl | -112 | -108 |
| CN(C)C(=O)CCC(=O)CO + [H][H] ⇌ CN(C)C(=O)CCC(O)CO | -60 | -18 |
| CN(C)C(=O)CCC(=O)S(C)(=O)=O + ClCl ⇌ CN(C)C(=O)CC(Cl)C(=O)S(C)(=O)=O + Cl | -104 | -105 |
| CN(C)C(=O)CCC(=O)S(C)(=O)=O + C ⇌ CC(=O)S(C)(=O)=O + CCC(=O)N(C)C | 19 | 0 |
| COC(=O)C(=O)CCC(=O)CCO + C ⇌ CCCC(=O)CCO + COC(=O)C=O | 50 | 36 |
| COC(=O)C(=O)CCC(=O)CCO ⇌ COC(=O)C(=O)CCC(=O)CC=O + [H][H] | 86 | 47 |
| COC(=O)C(=O)CCC(=O)Oc1ccccc1 + O ⇌ COC(=O)C(=O)CCC(=O)O + Oc1ccccc1 | -7 | -15 |
| COC(=O)C(=O)CCC(=O)Oc1ccccc1 + [H][H] ⇌ COC(=O)C(O)CCC(=O)Oc1ccccc1 | -85 | -50 |
| COC(=O)C(=O)CCC(=O)c1ccc(N)cc1 + C ⇌ CCCC(=O)C(=O)OC + Nc1ccc(C=O)cc1 | 41 | 25 |
| COC(=O)C(=O)CCC(=O)c1ccc(N)cc1 + O[N+](=O)[O-] ⇌ COC(=O)C(=O)CCC(=O)c1ccc(N)cc1[N+](=O)[O-] + O | -101 | -94 |